# Enthalpies of isomers, computed (gas phase, 298.15 K)

## C9H8BrN (±2 kJ/mol)

isomer,enthalpy above the lowest of these (kJ/mol)
Cc1c[nH]c2cc(Br)ccc12,0.0
Nc1ccc(C=C=CBr)cc1,166.1
Br[C@@H]1C=C(c2ccncc2)C1,160.8
BrC=C=CCc1ccncc1,208.5
Cc1ccc2c(Br)c[nH]c2c1,8.5

## C6H13FSi (±0.8 kJ/mol)

isomer,enthalpy above the lowest of these (kJ/mol)
C[Si](C)(C)/C=C/CF,0.0
C[Si](C)(C)/C=C\CF,4.1

## C5H9BO6S (±2 kJ/mol)

isomer,enthalpy above the lowest of these (kJ/mol)
CS(=O)(=O)C(=O)/C=C\[C@@H](O)B(O)O,124.7
C[S@@](=O)CC(=O)OC(=O)CB(O)O,0.0
CS(=O)(=O)CC(=O)C(=O)CB(O)O,34.6